Conformers, computed (isolated molecules, atoms numbered as in the SMILES, hydrogens last, ±0.1 kcal/mol):

C=CC/C=C(\C)c1ccccc1:

| conformer | shape | energy above the lowest (kcal/mol) |
| --- | --- | --- |
| 1 | C1-C2-C3-C4 -7°; C2-C3-C4-C5 88°; C4-C5-C7-C8 -32° | 0.00 |
| 2 | C1-C2-C3-C4 9°; C2-C3-C4-C5 -95°; C4-C5-C7-C8 -33° | 0.07 |
| 3 | C1-C2-C3-C4 -116°; C2-C3-C4-C5 -119°; C4-C5-C7-C8 -37° | 0.31 |
| 4 | C1-C2-C3-C4 -117°; C2-C3-C4-C5 -107°; C4-C5-C7-C8 -144° | 0.40 |
| 5 | C1-C2-C3-C4 124°; C2-C3-C4-C5 -117°; C4-C5-C7-C8 -37° | 0.73 |

CC(=O)Oc1cc2cccc(C(C)C)c2[nH]1:

| conformer | shape | energy above the lowest (kcal/mol) |
| --- | --- | --- |
| 1 | C1-C2-O4-C5 -180°; C2-O4-C5-C6 -180°; C10-C11-C12-C13 -117°; hydrogen bond N16-H···O3 2.02 Å | 0.00 |
| 2 | C1-C2-O4-C5 -180°; C2-O4-C5-C6 -180°; C10-C11-C12-C13 62°; hydrogen bond N16-H···O3 2.03 Å | 0.18 |
| 3 | C1-C2-O4-C5 180°; C2-O4-C5-C6 0°; C10-C11-C12-C13 -117° | 1.58 |
| 4 | C1-C2-O4-C5 -179°; C2-O4-C5-C6 -1°; C10-C11-C12-C13 61° | 1.63 |